Proton affinities, calculated (isolated molecules, 298.15 K, machine-learned potential, ±2 kJ/mol)

NC(=O)c1ccc(C2CCC2)cc1

ion formed: atom; proton affinity (kJ/mol)
NC(=[OH+])c1ccc(C2CCC2)cc1: O; 907

O=C(O)C1CCN(Br)C1

O=C(O)C1CC[NH+](Br)C1: N; 916

NCC(N)C(=O)NCF

NC(C[NH3+])C(=O)NCF: N; 947
NCC(N)C(=[OH+])NCF: O; 938
NCC([NH3+])C(=O)NCF: N; 936